Calculated conformers (gas phase, atoms numbered as in the SMILES, hydrogens last, machine-learned potential, ±0.004 eV):

O=C(/C=C\CCO)C[C@@H]1CO1:

| conformer | shape | ΔE (eV) |
| --- | --- | --- |
| 1 | O1-C2-C3-C4 26°; C3-C4-C5-C6 -97°; C4-C5-C6-O7 60°; C5-C6-O7-H18 30°; O1-C2-C8-C9 107°; hydrogen bond O7-H···O1 1.95 Å | 0.000 |
| 2 | O1-C2-C3-C4 -24°; C3-C4-C5-C6 96°; C4-C5-C6-O7 -59°; C5-C6-O7-H18 -31°; O1-C2-C8-C9 0°; hydrogen bond O7-H···O1 1.96 Å | 0.006 |
| 3 | O1-C2-C3-C4 17°; C3-C4-C5-C6 -87°; C4-C5-C6-O7 -179°; C5-C6-O7-H18 -69°; O1-C2-C8-C9 106° | 0.088 |
| 4 | O1-C2-C3-C4 -17°; C3-C4-C5-C6 93°; C4-C5-C6-O7 61°; C5-C6-O7-H18 -176°; O1-C2-C8-C9 3° | 0.098 |
| 5 | O1-C2-C3-C4 -19°; C3-C4-C5-C6 87°; C4-C5-C6-O7 -178°; C5-C6-O7-H18 68°; O1-C2-C8-C9 -89° | 0.110 |

COC(=O)[C@@]1(OC)CC[C@@](F)(CO[C@@H]2CCCCCSC2)[C@@H]1Br:

| conformer | shape | ΔE (eV) |
| --- | --- | --- |
| 1 | C1-O2-C3-O4 2°; O2-C3-C5-O6 -174°; C3-C5-O6-C7 67°; C9-C10-C12-O13 55°; C10-C12-O13-C14 150° | 0.000 |
| 2 | C1-O2-C3-O4 -1°; O2-C3-C5-O6 31°; C3-C5-O6-C7 63°; C9-C10-C12-O13 62°; C10-C12-O13-C14 177° | 0.046 |
| 3 | C1-O2-C3-O4 0°; O2-C3-C5-O6 -10°; C3-C5-O6-C7 -70°; C9-C10-C12-O13 61°; C10-C12-O13-C14 180° | 0.048 |
| 4 | C1-O2-C3-O4 -1°; O2-C3-C5-O6 -53°; C3-C5-O6-C7 -54°; C9-C10-C12-O13 -49°; C10-C12-O13-C14 -172° | 0.179 |
| 5 | C1-O2-C3-O4 0°; O2-C3-C5-O6 23°; C3-C5-O6-C7 67°; C9-C10-C12-O13 -59°; C10-C12-O13-C14 99° | 0.185 |

COC(=O)[C@@]1(OC)CC[C@@](F)(CO[C@@H]2CCCCCSC2)[C@H]1Br:

| conformer | shape | ΔE (eV) |
| --- | --- | --- |
| 1 | C1-O2-C3-O4 3°; O2-C3-C5-O6 179°; C3-C5-O6-C7 -68°; C9-C10-C12-O13 -48°; C10-C12-O13-C14 -159° | 0.000 |
| 2 | C1-O2-C3-O4 -3°; O2-C3-C5-O6 76°; C3-C5-O6-C7 -77°; C9-C10-C12-O13 176°; C10-C12-O13-C14 -180° | 0.031 |
| 3 | C1-O2-C3-O4 7°; O2-C3-C5-O6 -160°; C3-C5-O6-C7 65°; C9-C10-C12-O13 175°; C10-C12-O13-C14 -154° | 0.050 |
| 4 | C1-O2-C3-O4 7°; O2-C3-C5-O6 -166°; C3-C5-O6-C7 -69°; C9-C10-C12-O13 -177°; C10-C12-O13-C14 -178° | 0.063 |
| 5 | C1-O2-C3-O4 -3°; O2-C3-C5-O6 57°; C3-C5-O6-C7 53°; C9-C10-C12-O13 175°; C10-C12-O13-C14 -178° | 0.131 |

COC(=O)[C@@]1(OC)CC[C@@](F)(CO[C@H]2CCCCCSC2)[C@H]1Br:

| conformer | shape | ΔE (eV) |
| --- | --- | --- |
| 1 | C1-O2-C3-O4 2°; O2-C3-C5-O6 -179°; C3-C5-O6-C7 -69°; C9-C10-C12-O13 -45°; C10-C12-O13-C14 -178° | 0.000 |
| 2 | C1-O2-C3-O4 0°; O2-C3-C5-O6 -17°; C3-C5-O6-C7 -68°; C9-C10-C12-O13 -49°; C10-C12-O13-C14 -175° | 0.064 |
| 3 | C1-O2-C3-O4 5°; O2-C3-C5-O6 -177°; C3-C5-O6-C7 -69°; C9-C10-C12-O13 -169°; C10-C12-O13-C14 -153° | 0.118 |
| 4 | C1-O2-C3-O4 0°; O2-C3-C5-O6 -15°; C3-C5-O6-C7 -69°; C9-C10-C12-O13 -48°; C10-C12-O13-C14 -172° | 0.145 |
| 5 | C1-O2-C3-O4 -2°; O2-C3-C5-O6 -22°; C3-C5-O6-C7 -171°; C9-C10-C12-O13 -50°; C10-C12-O13-C14 -97° | 0.149 |

COC(=O)[C@@]1(OC)CC[C@](F)(CO[C@@H]2CCCCCSC2)[C@@H]1Br:

| conformer | shape | ΔE (eV) |
| --- | --- | --- |
| 1 | C1-O2-C3-O4 1°; O2-C3-C5-O6 174°; C3-C5-O6-C7 74°; C9-C10-C12-O13 49°; C10-C12-O13-C14 164° | 0.000 |
| 2 | C1-O2-C3-O4 -2°; O2-C3-C5-O6 1°; C3-C5-O6-C7 77°; C9-C10-C12-O13 -55°; C10-C12-O13-C14 -150° | 0.015 |
| 3 | C1-O2-C3-O4 0°; O2-C3-C5-O6 -26°; C3-C5-O6-C7 -56°; C9-C10-C12-O13 51°; C10-C12-O13-C14 -174° | 0.072 |
| 4 | C1-O2-C3-O4 -2°; O2-C3-C5-O6 67°; C3-C5-O6-C7 62°; C9-C10-C12-O13 52°; C10-C12-O13-C14 96° | 0.099 |
| 5 | C1-O2-C3-O4 -3°; O2-C3-C5-O6 68°; C3-C5-O6-C7 63°; C9-C10-C12-O13 53°; C10-C12-O13-C14 -177° | 0.115 |